**Bonds broken and formed (calculated, isolated molecules, 298.15 K, bond dissociation enthalpies in kJ/mol, ±3 kJ/mol)**

Nc1ccc(CC(=O)Cc2ccc(F)cc2)cc1 + ClCl -> Nc1ccc(CCl)cc1 + O=C(Cl)Cc1ccc(F)cc1: ΔH -103.0 kJ/mol
  broken: C-C in Nc1ccc(CC(=O)Cc2ccc(F)cc2)cc1 305.7, Cl-Cl in ClCl 242.0
  formed: C-Cl in Nc1ccc(CCl)cc1 298.6, C-Cl in O=C(Cl)Cc1ccc(F)cc1 352.1

O=C(O)CC=NCC(=O)O + Br -> O=C(O)Br + CN=CCC(=O)O: ΔH 35.6 kJ/mol
  broken: C-C in O=C(O)CC=NCC(=O)O 331.8, Br-H in Br 364.7
  formed: C-Br in O=C(O)Br 287.7, C-H in CN=CCC(=O)O 373.2